Effects of one substituent, calculated (gas phase, 298.15 K, machine-learned potential, ±0.6 kcal/mol)

**Bond dissociation enthalpy**

substituent: molecule | product | bond dissociation enthalpy (kcal/mol)
aminomethyl: CCc1ccc2ccc(CN)cc2n1 | CCc1[c]cc2ccc(CN)cc2n1 + [H] | 112.7
tert-butyl: CCc1ccc2ccc(C(C)(C)C)cc2n1 | CCc1[c]cc2ccc(C(C)(C)C)cc2n1 + [H] | 112.7
H: CCc1ccc2ccccc2n1 | CCc1[c]cc2ccccc2n1 + [H] | 112.7
methoxycarbonyl: CCc1ccc2ccc(C(=O)OC)cc2n1 | CCc1[c]cc2ccc(C(=O)OC)cc2n1 + [H] | 112.7
isopropyl: CCc1ccc2ccc(C(C)C)cc2n1 | CCc1[c]cc2ccc(C(C)C)cc2n1 + [H] | 112.7
phenyl: CCc1ccc2ccc(-c3ccccc3)cc2n1 | CCc1[c]cc2ccc(-c3ccccc3)cc2n1 + [H] | 112.7
ethyl: CCc1ccc2ccc(CC)nc2c1 | CCc1ccc2c[c]c(CC)nc2c1 + [H] | 112.7
methyl: CCc1ccc2ccc(C)cc2n1 | CCc1[c]cc2ccc(C)cc2n1 + [H] | 112.7
ethynyl: C#Cc1ccc2ccc(CC)nc2c1 | C#Cc1ccc2c[c]c(CC)nc2c1 + [H] | 112.7
cyclopropyl: CCc1ccc2ccc(C3CC3)cc2n1 | CCc1[c]cc2ccc(C3CC3)cc2n1 + [H] | 112.7
carboxy: CCc1ccc2ccc(C(=O)O)cc2n1 | CCc1[c]cc2ccc(C(=O)O)cc2n1 + [H] | 112.8
vinyl: C=Cc1ccc2ccc(CC)nc2c1 | C=Cc1ccc2c[c]c(CC)nc2c1 + [H] | 112.8
hydroxymethyl: CCc1ccc2ccc(CO)cc2n1 | CCc1[c]cc2ccc(CO)cc2n1 + [H] | 112.8
acetyl: CCc1ccc2ccc(C(C)=O)cc2n1 | CCc1[c]cc2ccc(C(C)=O)cc2n1 + [H] | 112.8
formyl: CCc1ccc2ccc(C=O)cc2n1 | CCc1[c]cc2ccc(C=O)cc2n1 + [H] | 112.8
carbamoyl: CCc1ccc2ccc(C(N)=O)cc2n1 | CCc1[c]cc2ccc(C(N)=O)cc2n1 + [H] | 112.8
methylsulfonyl: CCc1ccc2ccc(S(C)(=O)=O)cc2n1 | CCc1[c]cc2ccc(S(C)(=O)=O)cc2n1 + [H] | 112.9
methylthio: CCc1ccc2ccc(SC)cc2n1 | CCc1[c]cc2ccc(SC)cc2n1 + [H] | 112.9
dimethylamino: CCc1ccc2ccc(N(C)C)cc2n1 | CCc1[c]cc2ccc(N(C)C)cc2n1 + [H] | 112.9
trifluoromethyl: CCc1ccc2ccc(C(F)(F)F)cc2n1 | CCc1[c]cc2ccc(C(F)(F)F)cc2n1 + [H] | 112.9
acetoxy: CCc1ccc2ccc(OC(C)=O)cc2n1 | CCc1[c]cc2ccc(OC(C)=O)cc2n1 + [H] | 112.9
acetamido: CCc1ccc2ccc(NC(C)=O)cc2n1 | CCc1[c]cc2ccc(NC(C)=O)cc2n1 + [H] | 112.9
amino: CCc1ccc2ccc(N)cc2n1 | CCc1[c]cc2ccc(N)cc2n1 + [H] | 112.9
bromo: CCc1ccc2ccc(Br)cc2n1 | CCc1[c]cc2ccc(Br)cc2n1 + [H] | 112.9
chloro: CCc1ccc2ccc(Cl)cc2n1 | CCc1[c]cc2ccc(Cl)cc2n1 + [H] | 112.9
cyano: CCc1ccc2ccc(C#N)cc2n1 | CCc1[c]cc2ccc(C#N)cc2n1 + [H] | 113.0
nitro: CCc1ccc2ccc([N+](=O)[O-])cc2n1 | CCc1[c]cc2ccc([N+](=O)[O-])cc2n1 + [H] | 113.0
methoxy: CCc1ccc2ccc(OC)cc2n1 | CCc1[c]cc2ccc(OC)cc2n1 + [H] | 113.0
mercapto: CCc1ccc2ccc(S)cc2n1 | CCc1[c]cc2ccc(S)cc2n1 + [H] | 113.0
fluoro: CCc1ccc2ccc(F)cc2n1 | CCc1[c]cc2ccc(F)cc2n1 + [H] | 113.0
hydroxy: CCc1ccc2ccc(O)cc2n1 | CCc1[c]cc2ccc(O)cc2n1 + [H] | 113.0

substituent: molecule | product | bond dissociation enthalpy (kcal/mol)
vinyl: C=CCOC(=O)c1cccc(N)c1 | [CH2]C=C + Nc1cccc(C([O])=O)c1 | 73.6
ethynyl: C#CCOC(=O)c1cccc(N)c1 | C#C[CH2] + Nc1cccc(C([O])=O)c1 | 74.3
phenyl: Nc1cccc(C(=O)OCc2ccccc2)c1 | Nc1cccc(C([O])=O)c1 + [CH2]c1ccccc1 | 76.2
cyano: N#CCOC(=O)c1cccc(N)c1 | [CH2]C#N + Nc1cccc(C([O])=O)c1 | 76.5
formyl: Nc1cccc(C(=O)OCC=O)c1 | Nc1cccc(C([O])=O)c1 + [CH2]C=O | 79.7
methylthio: CSCOC(=O)c1cccc(N)c1 | [CH2]SC + Nc1cccc(C([O])=O)c1 | 80.6
acetyl: CC(=O)COC(=O)c1cccc(N)c1 | [CH2]C(C)=O + Nc1cccc(C([O])=O)c1 | 81.6
carboxy: Nc1cccc(C(=O)OCC(=O)O)c1 | Nc1cccc(C([O])=O)c1 + [CH2]C(=O)O | 82.3
methoxycarbonyl: COC(=O)COC(=O)c1cccc(N)c1 | [CH2]C(=O)OC + Nc1cccc(C([O])=O)c1 | 82.6
mercapto: Nc1cccc(C(=O)OCS)c1 | Nc1cccc(C([O])=O)c1 + [CH2]S | 83.0
carbamoyl: NC(=O)COC(=O)c1cccc(N)c1 | [CH2]C(N)=O + Nc1cccc(C([O])=O)c1 | 84.3
bromo: Nc1cccc(C(=O)OCBr)c1 | Nc1cccc(C([O])=O)c1 + [CH2]Br | 84.8
dimethylamino: CN(C)COC(=O)c1cccc(N)c1 | [CH2]N(C)C + Nc1cccc(C([O])=O)c1 | 85.3
chloro: Nc1cccc(C(=O)OCCl)c1 | Nc1cccc(C([O])=O)c1 + [CH2]Cl | 85.9
acetamido: CC(=O)NCOC(=O)c1cccc(N)c1 | [CH2]NC(C)=O + Nc1cccc(C([O])=O)c1 | 86.6
cyclopropyl: Nc1cccc(C(=O)OCC2CC2)c1 | Nc1cccc(C([O])=O)c1 + [CH2]C1CC1 | 86.7
amino: NCOC(=O)c1cccc(N)c1 | [CH2]N + Nc1cccc(C([O])=O)c1 | 86.9
H: COC(=O)c1cccc(N)c1 | [CH3] + Nc1cccc(C([O])=O)c1 | 87.2
nitro: Nc1cccc(C(=O)OC[N+](=O)[O-])c1 | Nc1cccc(C([O])=O)c1 + [CH2][N+](=O)[O-] | 87.3
trifluoromethyl: Nc1cccc(C(=O)OCC(F)(F)F)c1 | Nc1cccc(C([O])=O)c1 + [CH2]C(F)(F)F | 87.8
methylsulfonyl: CS(=O)(=O)COC(=O)c1cccc(N)c1 | [CH2]S(C)(=O)=O + Nc1cccc(C([O])=O)c1 | 87.8
methyl: CCOC(=O)c1cccc(N)c1 | [CH2]C + Nc1cccc(C([O])=O)c1 | 89.2
methoxy: COCOC(=O)c1cccc(N)c1 | [CH2]OC + Nc1cccc(C([O])=O)c1 | 89.4
ethyl: CCCOC(=O)c1cccc(N)c1 | [CH2]CC + Nc1cccc(C([O])=O)c1 | 89.6
acetoxy: CC(=O)OCOC(=O)c1cccc(N)c1 | [CH2]OC(C)=O + Nc1cccc(C([O])=O)c1 | 89.9
isopropyl: CC(C)COC(=O)c1cccc(N)c1 | [CH2]C(C)C + Nc1cccc(C([O])=O)c1 | 89.9
aminomethyl: NCCOC(=O)c1cccc(N)c1 | [CH2]CN + Nc1cccc(C([O])=O)c1 | 90.1
benzyl: Nc1cccc(C(=O)OCCc2ccccc2)c1 | Nc1cccc(C([O])=O)c1 + [CH2]Cc1ccccc1 | 90.2
hydroxymethyl: Nc1cccc(C(=O)OCCO)c1 | Nc1cccc(C([O])=O)c1 + [CH2]CO | 90.3
tert-butyl: CC(C)(C)COC(=O)c1cccc(N)c1 | [CH2]C(C)(C)C + Nc1cccc(C([O])=O)c1 | 90.6
hydroxy: Nc1cccc(C(=O)OCO)c1 | Nc1cccc(C([O])=O)c1 + [CH2]O | 92.8
fluoro: Nc1cccc(C(=O)OCF)c1 | Nc1cccc(C([O])=O)c1 + [CH2]F | 93.5

**Proton affinity**

substituent: molecule | product | proton affinity (kcal/mol)
nitro: O=[N+]([O-])c1cc(-c2ccccc2)n[nH]1 | O=[N+]([O-])c1cc(-c2ccccc2)[nH+][nH]1 | 204.9
cyano: N#Cc1cc(-c2ccccc2)n[nH]1 | N#Cc1cc(-c2ccccc2)[nH+][nH]1 | 206.1
trifluoromethyl: FC(F)(F)c1cc(-c2ccccc2)n[nH]1 | FC(F)(F)c1cc(-c2ccccc2)[nH+][nH]1 | 210.4
methylsulfonyl: CS(=O)(=O)c1cc(-c2ccccc2)n[nH]1 | CS(=O)(=O)c1cc(-c2ccccc2)[nH+][nH]1 | 211.8
formyl: O=Cc1cc(-c2ccccc2)n[nH]1 | O=Cc1cc(-c2ccccc2)[nH+][nH]1 | 212.3
carboxy: O=C(O)c1cc(-c2ccccc2)n[nH]1 | O=C(O)c1cc(-c2ccccc2)[nH+][nH]1 | 213.9
fluoro: Fc1cc(-c2ccccc2)n[nH]1 | Fc1cc(-c2ccccc2)[nH+][nH]1 | 214.8
chloro: Clc1cc(-c2ccccc2)n[nH]1 | Clc1cc(-c2ccccc2)[nH+][nH]1 | 215.3
acetyl: CC(=O)c1cc(-c2ccccc2)n[nH]1 | CC(=O)c1cc(-c2ccccc2)[nH+][nH]1 | 215.8
bromo: Brc1cc(-c2ccccc2)n[nH]1 | Brc1cc(-c2ccccc2)[nH+][nH]1 | 215.8
methoxycarbonyl: COC(=O)c1cc(-c2ccccc2)n[nH]1 | COC(=O)c1cc(-c2ccccc2)[nH+][nH]1 | 216.7
carbamoyl: NC(=O)c1cc(-c2ccccc2)n[nH]1 | NC(=O)c1cc(-c2ccccc2)[nH+][nH]1 | 217.0
ethynyl: C#Cc1cc(-c2ccccc2)n[nH]1 | C#Cc1cc(-c2ccccc2)[nH+][nH]1 | 217.5
mercapto: Sc1cc(-c2ccccc2)n[nH]1 | Sc1cc(-c2ccccc2)[nH+][nH]1 | 218.6
H: c1ccc(-c2cc[nH]n2)cc1 | c1ccc(-c2cc[nH][nH+]2)cc1 | 218.9
vinyl: C=Cc1cc(-c2ccccc2)n[nH]1 | C=Cc1cc(-c2ccccc2)[nH+][nH]1 | 222.0
methylthio: CSc1cc(-c2ccccc2)n[nH]1 | CSc1cc(-c2ccccc2)[nH+][nH]1 | 222.1
hydroxy: Oc1cc(-c2ccccc2)n[nH]1 | Oc1cc(-c2ccccc2)[nH+][nH]1 | 222.8
methyl: Cc1cc(-c2ccccc2)n[nH]1 | Cc1cc(-c2ccccc2)[nH+][nH]1 | 223.3
acetoxy: CC(=O)Oc1cc(-c2ccccc2)n[nH]1 | CC(=O)Oc1cc(-c2ccccc2)[nH+][nH]1 | 223.9
ethyl: CCc1cc(-c2ccccc2)n[nH]1 | CCc1cc(-c2ccccc2)[nH+][nH]1 | 224.6
hydroxymethyl: OCc1cc(-c2ccccc2)n[nH]1 | OCc1cc(-c2ccccc2)[nH+][nH]1 | 225.3
methoxy: COc1cc(-c2ccccc2)n[nH]1 | COc1cc(-c2ccccc2)[nH+][nH]1 | 225.3
isopropyl: CC(C)c1cc(-c2ccccc2)n[nH]1 | CC(C)c1cc(-c2ccccc2)[nH+][nH]1 | 225.4
tert-butyl: CC(C)(C)c1cc(-c2ccccc2)n[nH]1 | CC(C)(C)c1cc(-c2ccccc2)[nH+][nH]1 | 225.9
cyclopropyl: c1ccc(-c2cc(C3CC3)[nH]n2)cc1 | c1ccc(-c2cc(C3CC3)[nH][nH+]2)cc1 | 226.1
benzyl: c1ccc(Cc2cc(-c3ccccc3)n[nH]2)cc1 | c1ccc(Cc2cc(-c3ccccc3)[nH+][nH]2)cc1 | 227.6
aminomethyl: NCc1cc(-c2ccccc2)n[nH]1 | NCc1cc(-c2ccccc2)[nH+][nH]1 | 227.7
acetamido: CC(=O)Nc1cc(-c2ccccc2)n[nH]1 | CC(=O)Nc1cc(-c2ccccc2)[nH+][nH]1 | 228.2
amino: Nc1cc(-c2ccccc2)n[nH]1 | Nc1cc(-c2ccccc2)[nH+][nH]1 | 228.3
dimethylamino: CN(C)c1cc(-c2ccccc2)n[nH]1 | CN(C)c1cc(-c2ccccc2)[nH+][nH]1 | 233.2